## Bond strengths, calculated (gas phase, 298.15 K, some bonds left out, machine-learned potential, ±0.5 kcal/mol)

### N#CCOC(=O)C(O)S

bond	radicals formed	bond dissociation enthalpy (kcal/mol)
C-C	[C]#N + [CH2]OC(=O)C(O)S	113.5
O-H	N#CCOC(=O)C([O])S + [H]	106.5
C-O	N#CC[O] + O=[C]C(O)S	100.1
C-H	N#C[CH]OC(=O)C(O)S + [H]	91.2
S-H	N#CCOC(=O)C(O)[S] + [H]	88.5
C-C	N#CCO[C]=O + O[CH]S	86.0
C-H	N#CCOC(=O)[C](O)S + [H]	81.6
C-O	N#CCOC(=O)[CH]S + [OH]	78.8
C-S	N#CCOC(=O)[CH]O + [SH]	58.1

### C#CCC(C)N(C)C

bond	radicals formed	bond dissociation enthalpy (kcal/mol)
C-H	[C]#CCC(C)N(C)C + [H]	133.2
C-C	[C]#C + [CH2]C(C)N(C)C	125.1
C-H	C#CCC([CH2])N(C)C + [H]	101.9
C-H	C#CC[C](C)N(C)C + [H]	92.1
C-H	C#CCC(C)N([CH2])C + [H]	91.0
C-H	C#C[CH]C(C)N(C)C + [H]	89.1
C-C	C#CC[CH]N(C)C + [CH3]	81.6
C-N	C#CC[CH]C + C[N]C	78.0
C-N	C#CCC(C)[N]C + [CH3]	76.6
C-C	C#C[CH2] + C[CH]N(C)C	69.8

### N#Cc1cscc1Cl

bond	radicals formed	bond dissociation enthalpy (kcal/mol)
C-C	[C]#N + Clc1[c]csc1	135.9
C-H	N#Cc1cs[c]c1Cl + [H]	120.2
C-H	N#Cc1[c]scc1Cl + [H]	119.5
C-Cl	N#Cc1[c]csc1 + [Cl]	97.8